# Geometry, calculated (isolated molecules, Å, at the energy minimum)

56
C20H32N2O2
C 2.42 0.38 3.25
C -0.20 -3.19 -0.65
N -0.84 0.40 -1.80
C 3.40 -0.78 3.40
H -0.27 -3.92 -2.66
H -0.82 -3.20 0.25
H 0.83 3.50 0.30
C -3.17 1.12 1.93
C -0.93 -3.88 -1.79
H -2.89 -3.16 -1.29
C 2.57 0.79 1.78
H -3.41 0.69 2.88
H -2.80 -1.13 -2.70
H 2.62 1.20 3.93
C -0.02 3.81 -0.33
C -0.29 2.76 -1.40
C -1.88 -1.67 -2.48
C -2.20 -3.12 -2.14
H 3.22 -1.38 4.29
C 3.20 -1.58 2.11
C -1.89 1.55 0.13
H -2.71 -3.60 -2.98
H 3.92 -0.32 0.50
O 0.32 -0.98 1.30
H 2.29 -2.18 2.19
H -1.25 0.25 1.66
C -0.68 1.42 -0.76
H 1.67 1.22 1.36
H 0.80 -1.67 -1.84
H 0.16 1.12 -0.14
C 0.12 -1.72 -0.98
H 0.73 -3.71 -0.40
H -0.88 3.97 0.32
H 1.78 2.22 -1.70
C -1.16 -0.95 -1.35
H 4.03 -2.24 1.87
C -3.89 1.94 1.09
H 0.76 1.90 -3.10
H 4.42 -0.40 3.45
H -3.34 2.84 -0.88
H 1.40 0.02 3.43
O 2.12 -0.92 -0.04
H -1.16 -4.91 -1.51
C 3.00 -0.50 1.04
C 0.94 2.60 -2.29
H 1.24 3.56 -2.70
H -1.61 0.71 -2.40
N -1.95 0.90 1.34
H 3.36 1.53 1.68
H -4.88 2.32 1.29
H -1.25 -1.62 -3.37
H -1.82 -0.94 -0.46
C -3.08 2.21 -0.04
C 0.84 -1.15 0.22
H 0.24 4.77 -0.79
H -1.13 3.10 -2.01

Structure: CC(C)[C@H](N[C@H]1CCCC[C@@H]1C(=O)OC1CCCC1)c1ccc[nH]1

56
C20H32N2O2
C 1.65 -0.82 0.04
O 1.06 -1.57 -0.90
H 0.46 2.00 -2.90
C 1.11 -2.63 1.74
C -1.12 -1.31 2.60
N -0.23 0.87 1.73
C -0.21 -1.77 3.73
H -3.62 3.11 1.98
H -0.79 -2.16 4.57
H -0.82 -0.71 0.56
C 1.40 -1.29 -2.26
C -1.72 1.90 -2.44
H 0.69 3.36 1.79
H -0.30 4.15 0.56
C 0.26 -1.70 -3.17
H -1.91 -0.66 2.97
H -2.85 3.92 0.61
H 0.39 -2.28 -5.28
H 0.34 -3.83 3.35
C 1.11 -1.14 1.41
C -1.41 1.61 1.28
C -0.26 3.87 1.61
C -0.32 -0.57 1.52
H -2.34 1.10 1.54
H -2.20 1.98 -3.40
H 2.41 -3.31 -4.56
H -3.41 1.71 -0.98
H -2.80 4.66 2.21
H 3.54 -1.63 -2.51
H 3.10 -1.73 -4.85
C 0.77 -2.84 3.22
H 1.59 -0.23 -2.35
C -2.76 3.71 1.67
H 1.00 -0.68 -4.91
H -1.42 2.78 3.05
H -0.60 -1.03 -3.10
H -0.28 4.78 2.21
O 2.47 0.03 -0.20
C -1.45 2.99 1.97
H 0.38 -3.13 1.10
N -0.16 1.79 -0.87
C -1.36 1.70 -0.22
C 0.94 -1.70 -4.54
H 0.73 1.71 -0.40
H 1.75 -0.60 2.12
H 2.08 -3.07 1.51
H 1.69 -2.81 3.82
H -1.62 -2.19 2.17
C 2.35 -2.27 -4.27
C -2.35 1.76 -1.17
H 0.35 -0.91 4.11
C 2.59 -2.11 -2.75
H -0.06 -2.71 -2.90
H 2.56 -3.08 -2.25
C -0.36 1.91 -2.22
H -0.07 1.06 2.71

Structure: CC(C)[C@H](N[C@@H]1CCCC[C@H]1C(=O)OC1CCCC1)c1ccc[nH]1

35
C11H15ClN6O2
H 1.30 -2.86 -1.07
H -4.09 -0.03 -0.72
H 3.28 -0.59 -1.57
O -1.57 2.81 -0.15
N -1.83 -0.95 1.52
C 1.29 -0.07 -1.11
H 2.13 1.30 0.16
H 2.98 -3.06 -1.59
H 0.96 -0.04 -2.15
C -2.96 -0.93 2.17
H 3.26 -0.29 0.91
C -3.49 -0.35 0.11
H 0.18 2.15 -1.84
C -2.15 -0.58 0.22
N -4.00 -0.58 1.36
C 2.94 -1.23 0.45
H 3.80 -1.90 0.47
N 1.71 1.27 -0.75
Cl 0.81 1.47 2.54
C 2.47 -1.04 -0.99
N -1.65 2.37 1.97
N 0.14 -0.56 -0.37
C 0.69 2.30 -0.89
H 2.17 -1.68 1.07
N -2.36 2.80 1.03
C -1.13 -0.38 -0.82
O -1.41 -0.02 -1.95
H 1.18 3.27 -0.92
H 1.80 -2.27 -2.65
C -0.36 2.35 0.18
H 0.23 -0.75 0.62
C -0.40 2.08 1.51
H -4.95 -0.47 1.64
C 2.12 -2.39 -1.61
H -3.09 -1.16 3.21

Structure: CC(C)[C@H](NCc1onnc1Cl)NC(=O)c1c[nH]cn1

39
C10H21N5O2Si
C -0.42 2.78 1.71
H -0.94 -3.66 -2.32
C 0.59 -1.20 0.49
O 2.65 0.78 -0.62
N 0.53 0.24 -2.49
H 2.02 0.30 1.76
H -0.13 1.89 4.28
O 0.24 0.16 0.76
C -0.61 -0.43 -2.23
H 1.53 2.61 2.58
H 1.61 -1.24 0.09
H 2.03 0.57 -1.33
C 0.25 1.19 3.54
H -0.33 -2.29 1.99
H -2.58 -0.73 0.36
Si -0.67 -1.71 -0.82
C -1.67 0.65 -3.91
C 1.29 0.96 1.28
C 0.71 1.94 2.29
H 0.77 -3.35 -2.00
H 1.37 1.68 -3.70
N -0.60 1.37 -4.23
C 0.47 1.12 -3.48
C -0.23 -3.37 -1.55
H 1.22 -2.75 1.68
H 1.06 0.61 3.98
H -0.10 3.31 0.81
H -3.12 -1.86 -0.88
H 2.59 2.32 0.56
H -0.77 3.50 2.44
C -2.38 -1.69 -0.10
N 1.88 1.70 0.18
H -0.23 -4.15 -0.78
H -0.55 0.50 3.28
N -1.74 -0.25 -2.94
H -2.50 -2.47 0.66
H -1.26 2.14 1.44
H -2.56 0.81 -4.49
N 0.59 -1.97 1.73

Structure: CC(C)[C@H](NO)O[C@@H](N)[Si](C)(C)c1ncncn1

27
C7H12N4O3S
C -0.13 -0.34 1.34
H -1.15 -2.39 3.13
H 1.26 2.76 2.02
H 0.95 1.53 3.24
N 1.39 -1.51 -2.99
H 2.08 1.20 1.91
C -0.02 1.18 1.33
N -0.03 -0.60 -1.40
C 0.95 -1.02 -0.65
H 0.76 -0.75 3.09
H -2.16 1.45 1.12
C -0.70 -0.52 -3.79
C 0.27 -0.90 -2.69
H -1.58 1.53 2.79
N -0.28 -0.90 -5.02
S 2.21 -1.77 -1.57
C 1.14 1.69 2.17
H -0.86 -0.68 -5.80
H 0.59 -1.37 -5.13
O 1.04 -0.92 0.66
C -1.35 1.79 1.76
O -1.73 0.06 -3.55
N -0.16 -0.86 2.67
H -1.01 -0.68 0.81
O -0.36 -2.27 2.61
H -1.29 2.88 1.68
H 0.16 1.44 0.28

Structure: CC(C)[C@H](NO)Oc1nc(C(N)=O)ns1